Computed bond strengths (gas phase, 298.15 K, from a machine-learned potential, ±2 kJ/mol)

**c1cnc2c(c1)NCC2**

bond	radicals formed	bond dissociation enthalpy (kJ/mol)
N-H	c1cnc2c(c1)[N]CC2 + hydrogen atom ([H])	352
C-H	[CH]1CNc2cccnc21 + hydrogen atom ([H])	356
C-H	[CH]1Cc2ncccc2N1 + hydrogen atom ([H])	380
C-H	[c]1ccc2c(n1)CCN2 + hydrogen atom ([H])	456
C-H	[c]1ccnc2c1NCC2 + hydrogen atom ([H])	471
C-H	[c]1cnc2c(c1)NCC2 + hydrogen atom ([H])	473

**c1cnc2c(c1)NCN2**

bond	radicals formed	bond dissociation enthalpy (kJ/mol)
N-H	c1cnc2c(c1)[N]CN2 + hydrogen atom ([H])	315
N-H	c1cnc2c(c1)NC[N]2 + hydrogen atom ([H])	336
C-H	[CH]1Nc2cccnc2N1 + hydrogen atom ([H])	351
C-H	[c]1ccc2c(n1)NCN2 + hydrogen atom ([H])	457
C-H	[c]1ccnc2c1NCN2 + hydrogen atom ([H])	472
C-H	[c]1cnc2c(c1)NCN2 + hydrogen atom ([H])	475

**c1cnc2c(c1)NCO2**

bond	radicals formed	bond dissociation enthalpy (kJ/mol)
N-H	c1cnc2c(c1)[N]CO2 + hydrogen atom ([H])	320
C-H	[CH]1Nc2cccnc2O1 + hydrogen atom ([H])	374
C-H	[c]1ccc2c(n1)OCN2 + hydrogen atom ([H])	457
C-H	[c]1ccnc2c1NCO2 + hydrogen atom ([H])	475
C-H	[c]1cnc2c(c1)NCO2 + hydrogen atom ([H])	478

**c1cnc2c(c1)OCC2**

bond	radicals formed	bond dissociation enthalpy (kJ/mol)
C-H	[CH]1COc2cccnc21 + hydrogen atom ([H])	359
C-H	[CH]1Cc2ncccc2O1 + hydrogen atom ([H])	397
C-H	[c]1ccc2c(n1)CCO2 + hydrogen atom ([H])	457
C-H	[c]1cnc2c(c1)OCC2 + hydrogen atom ([H])	473
C-H	[c]1ccnc2c1OCC2 + hydrogen atom ([H])	477

**c1cnc2c(c1)SCC2**

bond	radicals formed	bond dissociation enthalpy (kJ/mol)
C-H	[CH]1CSc2cccnc21 + hydrogen atom ([H])	358
C-H	[CH]1Cc2ncccc2S1 + hydrogen atom ([H])	381
C-H	[c]1ccc2c(n1)CCS2 + hydrogen atom ([H])	454
C-H	[c]1ccnc2c1SCC2 + hydrogen atom ([H])	471
C-H	[c]1cnc2c(c1)SCC2 + hydrogen atom ([H])	474

**c1cnc2c(n1)CC2**

bond	radicals formed	bond dissociation enthalpy (kJ/mol)
C-H	[CH]1Cc2nccnc21 + hydrogen atom ([H])	390
C-H	[c]1cnc2c(n1)CC2 + hydrogen atom ([H])	454